Conformers (computed, gas phase, atoms numbered as in the SMILES, hydrogens last, machine-learned potential, ±0.1 kcal/mol)

CC#C[C@@H](O)[C@H](C)O

| conformer | shape | relative energy (kcal/mol) |
| --- | --- | --- |
| 1 | C3-C4-O5-H13 75°; C3-C4-C6-C7 61°; C4-C6-O8-H18 67° | 0.00 |
| 2 | C3-C4-O5-H13 -35°; C3-C4-C6-C7 58°; C4-C6-O8-H18 -48°; hydrogen bond O8-H···O5 2.25 Å | 0.60 |
| 3 | C3-C4-O5-H13 -53°; C3-C4-C6-C7 -60°; C4-C6-O8-H18 55° | 1.04 |
| 4 | C3-C4-O5-H13 -42°; C3-C4-C6-C7 176°; C4-C6-O8-H18 -57° | 1.22 |
| 5 | C3-C4-O5-H13 174°; C3-C4-C6-C7 -61°; C4-C6-O8-H18 165°; hydrogen bond O5-H···O8 2.24 Å | 1.73 |

CC#C[C@@H](O)[C@@H](O)CC(=O)OC

| conformer | shape | relative energy (kcal/mol) |
| --- | --- | --- |
| 1 | C3-C4-O5-H17 64°; C3-C4-C6-O7 -170°; C4-C6-O7-H19 27°; C4-C6-C8-C9 -67°; C6-C8-C9-O10 35°; hydrogen bond O5-H···O10 1.82 Å; hydrogen bond O7-H···O5 2.06 Å | 0.00 |
| 2 | C3-C4-O5-H17 64°; C3-C4-C6-O7 -170°; C4-C6-O7-H19 27°; C4-C6-C8-C9 -68°; C6-C8-C9-O10 38°; hydrogen bond O5-H···O10 1.82 Å; hydrogen bond O7-H···O5 2.06 Å | 0.00 |
| 3 | C3-C4-O5-H17 74°; C3-C4-C6-O7 -68°; C4-C6-O7-H19 -176°; C4-C6-C8-C9 178°; C6-C8-C9-O10 18°; hydrogen bond O5-H···O7 2.22 Å; hydrogen bond O7-H···O10 2.05 Å | 0.36 |
| 4 | C3-C4-O5-H17 78°; C3-C4-C6-O7 -72°; C4-C6-O7-H19 91°; C4-C6-C8-C9 -76°; C6-C8-C9-O10 -43°; hydrogen bond O5-H···O7 2.21 Å; hydrogen bond O7-H···O10 1.91 Å | 0.48 |
| 5 | C3-C4-O5-H17 -41°; C3-C4-C6-O7 -66°; C4-C6-O7-H19 -45°; C4-C6-C8-C9 66°; C6-C8-C9-O10 3°; hydrogen bond O7-H···O5 2.18 Å | 1.88 |

CC#C[C@@H](O)[C@H](O)CCF

| conformer | shape | relative energy (kcal/mol) |
| --- | --- | --- |
| 1 | C3-C4-O5-H15 35°; C3-C4-C6-O7 -176°; C4-C6-O7-H17 46°; C4-C6-C8-C9 -177°; C6-C8-C9-F10 66°; hydrogen bond O7-H···O5 2.19 Å | 0.00 |
| 2 | C3-C4-O5-H15 69°; C3-C4-C6-O7 -64°; C4-C6-O7-H17 66°; C4-C6-C8-C9 -177°; C6-C8-C9-F10 63° | 0.10 |
| 3 | C3-C4-O5-H15 -55°; C3-C4-C6-O7 -177°; C4-C6-O7-H17 47°; C4-C6-C8-C9 64°; C6-C8-C9-F10 -74°; hydrogen bond O7-H···O5 2.16 Å | 0.71 |
| 4 | C3-C4-O5-H15 167°; C3-C4-C6-O7 -174°; C4-C6-O7-H17 -172°; C4-C6-C8-C9 -169°; C6-C8-C9-F10 -58°; hydrogen bond O5-H···O7 2.12 Å | 0.82 |
| 5 | C3-C4-O5-H15 69°; C3-C4-C6-O7 -63°; C4-C6-O7-H17 61°; C4-C6-C8-C9 180°; C6-C8-C9-F10 175° | 1.30 |

CC#C[C@@H](O)[C@H](O)CCOC

| conformer | shape | relative energy (kcal/mol) |
| --- | --- | --- |
| 1 | C3-C4-O5-H16 166°; C3-C4-C6-O7 -173°; C4-C6-O7-H18 -167°; C4-C6-C8-C9 -171°; C6-C8-C9-O10 -59°; hydrogen bond O5-H···O7 2.11 Å; hydrogen bond O7-H···O10 1.94 Å | 0.00 |
| 2 | C3-C4-O5-H16 164°; C3-C4-C6-O7 -175°; C4-C6-O7-H18 -84°; C4-C6-C8-C9 52°; C6-C8-C9-O10 55°; hydrogen bond O5-H···O7 2.16 Å; hydrogen bond O7-H···O10 1.95 Å | 0.28 |
| 3 | C3-C4-O5-H16 35°; C3-C4-C6-O7 -176°; C4-C6-O7-H18 46°; C4-C6-C8-C9 -179°; C6-C8-C9-O10 65°; hydrogen bond O7-H···O5 2.19 Å | 1.14 |
| 4 | C3-C4-O5-H16 71°; C3-C4-C6-O7 -64°; C4-C6-O7-H18 66°; C4-C6-C8-C9 -176°; C6-C8-C9-O10 63° | 1.16 |
| 5 | C3-C4-O5-H16 165°; C3-C4-C6-O7 -174°; C4-C6-O7-H18 -170°; C4-C6-C8-C9 -176°; C6-C8-C9-O10 -60°; hydrogen bond O5-H···O7 2.11 Å; hydrogen bond O7-H···O10 1.95 Å | 1.25 |

CC#C[C@@H](O)[C@@H](O)CF

| conformer | shape | relative energy (kcal/mol) |
| --- | --- | --- |
| 1 | C3-C4-O5-H14 58°; C3-C4-C6-O7 -177°; C4-C6-O7-H16 39°; C4-C6-C8-F9 -54°; hydrogen bond O7-H···O5 2.17 Å | 0.00 |
| 2 | C3-C4-O5-H14 173°; C3-C4-C6-O7 -179°; C4-C6-O7-H16 167°; C4-C6-C8-F9 -173°; hydrogen bond O5-H···O7 2.23 Å | 0.49 |
| 3 | C3-C4-O5-H14 -40°; C3-C4-C6-O7 -62°; C4-C6-O7-H16 -45°; C4-C6-C8-F9 62°; hydrogen bond O7-H···O5 2.24 Å | 1.20 |
| 4 | C3-C4-O5-H14 -54°; C3-C4-C6-O7 56°; C4-C6-O7-H16 -52°; C4-C6-C8-F9 -54° | 2.01 |
| 5 | C3-C4-O5-H14 76°; C3-C4-C6-O7 -66°; C4-C6-O7-H16 66°; C4-C6-C8-F9 169°; hydrogen bond O5-H···O7 2.29 Å | 2.06 |

CC#C[C@@H](O)[C@H](O)CF

| conformer | shape | relative energy (kcal/mol) |
| --- | --- | --- |
| 1 | C3-C4-O5-H14 67°; C3-C4-C6-O7 -65°; C4-C6-O7-H16 64°; C4-C6-C8-F9 -64° | 0.00 |
| 2 | C3-C4-O5-H14 169°; C3-C4-C6-O7 -178°; C4-C6-O7-H16 -179°; C4-C6-C8-F9 176°; hydrogen bond O5-H···O7 2.19 Å | 0.10 |
| 3 | C3-C4-O5-H14 -36°; C3-C4-C6-O7 -67°; C4-C6-O7-H16 -39°; C4-C6-C8-F9 -63°; hydrogen bond O7-H···O5 2.17 Å | 0.34 |
| 4 | C3-C4-O5-H14 67°; C3-C4-C6-O7 -68°; C4-C6-O7-H16 -169°; C4-C6-C8-F9 176° | 0.51 |
| 5 | C3-C4-O5-H14 68°; C3-C4-C6-O7 -63°; C4-C6-O7-H16 67°; C4-C6-C8-F9 -167° | 0.82 |